Calculated positions (bohr), displacements from the relaxed shape (bohr), forces (hartree/bohr, ±0.00018) and work on the way back, half of force times distance (hartree), distorted molecules. Atoms in the order of the SMILES, hydrogens last

**CCN(C=O)Cc1ccc(F)cc1**

atom x y z dx dy dz Fx Fy Fz work
C1 -2.607 5.307 -0.355 0.020 0.033 -0.029 0.0019 -0.0256 0.0275 0.0008
C2 -2.717 2.477 -1.226 0.010 -0.079 0.026 -0.0025 0.0385 -0.0259 0.0019
N3 -0.388 1.702 -2.466 0.026 -0.050 0.019 -0.0050 -0.0047 -0.0109 0.0001
C4 -0.313 1.118 -4.980 0.072 0.037 -0.025 -0.0685 0.0155 0.0198 0.0024
O5 1.391 0.218 -6.108 -0.025 0.031 -0.039 0.0437 -0.0163 -0.0230 0.0004
C6 1.848 1.258 -0.969 0.020 -0.071 -0.017 0.0115 0.0383 -0.0005 0.0012
C7 1.628 -0.995 0.652 0.020 0.007 -0.018 0.0022 -0.0264 0.0070 0.0001
C8 1.414 -3.401 -0.503 0.005 -0.026 -0.034 0.0038 0.0355 0.0007 0.0005
C9 1.186 -5.489 0.995 0.003 0.055 0.007 -0.0051 -0.0672 -0.0484 0.0020
C10 1.164 -5.329 3.511 0.005 -0.025 -0.084 -0.0025 0.0153 0.0763 0.0034
F11 0.935 -7.453 4.995 -0.009 -0.053 -0.018 0.0019 0.0151 -0.0174 0.0003
C12 1.326 -2.990 4.798 -0.030 0.002 0.012 0.0064 -0.0102 -0.0304 0.0003
C13 1.620 -0.834 3.303 0.044 0.001 0.011 -0.0089 -0.0178 -0.0131 0.0003
H14 -1.123 5.556 1.117 0.035 0.018 0.028 -0.0102 -0.0002 -0.0107 0.0003
H15 -2.271 6.611 -1.854 -0.014 0.052 0.036 0.0045 0.0045 -0.0141 0.0002
H16 -4.417 5.802 0.512 0.008 0.013 -0.022 0.0026 -0.0009 0.0001 0.0000
H17 -3.155 1.262 0.331 -0.035 -0.014 0.012 -0.0010 -0.0084 0.0097 -0.0001
H18 -4.278 2.373 -2.635 -0.019 0.041 -0.023 0.0117 -0.0053 0.0093 0.0003
H19 -2.229 1.472 -5.899 -0.026 0.025 -0.005 0.0169 0.0003 0.0077 0.0002
H20 3.453 1.166 -2.288 0.050 0.013 -0.025 -0.0068 -0.0048 0.0037 0.0002
H21 2.164 3.031 0.140 0.013 0.049 -0.095 -0.0002 -0.0163 -0.0015 0.0003
H22 1.452 -3.554 -2.548 0.006 -0.040 -0.039 -0.0003 0.0002 0.0029 0.0001
H23 1.021 -7.457 0.115 -0.016 -0.062 -0.026 0.0029 0.0320 0.0137 0.0012
H24 1.351 -2.844 6.803 0.020 0.048 -0.021 -0.0021 -0.0039 0.0110 0.0002
H25 1.696 0.974 4.170 -0.036 -0.023 -0.020 0.0032 0.0127 0.0066 0.0003

Sum of the work: 0.0168 hartree. Energy above the relaxed shape: 0.0170 hartree

**C=C/C=C(/C(=O)Oc1ccccc1)C(F)F**

atom x y z dx dy dz Fx Fy Fz work
C1 -1.472 -6.514 5.686 0.000 0.000 0.000 -0.0002 -0.0002 0.0003 0.0000
C2 -2.888 -4.785 4.496 0.000 0.000 0.000 0.0001 -0.0001 0.0000 0.0000
C3 -1.755 -2.985 2.772 0.000 0.000 0.000 0.0001 0.0017 -0.0010 0.0000
C4 -2.987 -1.167 1.487 0.000 0.000 0.000 0.0082 -0.0032 -0.0108 0.0000
C5 -1.662 0.604 -0.221 0.000 0.000 0.000 -0.0003 -0.0015 0.0005 0.0000
O6 -2.690 2.286 -1.355 0.000 0.000 0.000 0.0007 0.0005 -0.0002 0.0000
O7 0.848 0.115 -0.368 0.000 0.000 0.000 0.0017 0.0005 -0.0007 0.0000
C8 2.289 1.713 -1.892 0.000 0.000 0.000 -0.0002 -0.0004 0.0003 0.0000
C9 2.681 4.207 -1.195 0.000 0.000 0.000 -0.0002 -0.0006 -0.0001 0.0000
C10 4.233 5.706 -2.688 0.000 0.000 0.000 0.0003 0.0005 -0.0004 0.0000
C11 5.374 4.709 -4.839 0.000 0.000 0.000 -0.0002 0.0001 0.0004 0.0000
C12 4.961 2.202 -5.499 0.000 0.000 0.000 0.0000 -0.0002 0.0001 0.0000
C13 3.404 0.683 -4.021 0.000 0.000 0.000 0.0002 0.0007 0.0000 0.0000
C14 -5.789 -0.760 1.681 0.000 0.000 0.000 0.0421 -0.0176 -0.1455 0.0000
F15 -7.063 -2.893 1.002 0.000 0.000 0.000 -0.0049 -0.0155 -0.0138 0.0000
F16 -6.382 -0.319 3.823 0.080 -0.060 -0.293 -0.0501 0.0380 0.1836 0.0300
H17 0.547 -6.607 5.384 0.000 0.000 0.000 0.0000 -0.0001 0.0000 0.0000
H18 -2.299 -7.860 6.976 0.000 0.000 0.000 0.0000 -0.0002 0.0001 0.0000
H19 -4.903 -4.707 4.812 0.000 0.000 0.000 -0.0001 -0.0007 0.0000 0.0000
H20 0.268 -3.126 2.509 0.000 0.000 0.000 0.0004 0.0001 0.0005 0.0000
H21 1.773 4.952 0.474 0.000 0.000 0.000 0.0000 0.0001 0.0001 0.0000
H22 4.548 7.656 -2.171 0.000 0.000 0.000 0.0000 -0.0002 -0.0001 0.0000
H23 6.578 5.885 -5.993 0.000 0.000 0.000 0.0001 0.0001 0.0000 0.0000
H24 5.845 1.421 -7.165 0.000 0.000 0.000 0.0000 -0.0001 -0.0001 0.0000
H25 3.054 -1.270 -4.496 0.000 0.000 0.000 -0.0001 -0.0002 0.0000 0.0000
H26 -6.432 0.786 0.499 0.000 0.000 0.000 0.0024 -0.0017 -0.0133 0.0000

Sum of the work: 0.0300 hartree. Energy above the relaxed shape: 0.0252 hartree

**C=C(C)/N=C/C=C/CF**

atom x y z dx dy dz Fx Fy Fz work
C1 0.177 -5.331 0.894 0.011 0.032 -0.047 0.0187 -0.0442 0.0213 0.0011
C2 2.083 -3.687 0.712 0.085 -0.059 -0.047 -0.0069 0.0361 0.0010 0.0014
C3 4.754 -4.084 1.798 0.127 -0.089 0.070 -0.0284 0.1501 -0.0963 0.0119
N4 1.666 -1.220 -0.581 0.021 0.108 -0.047 0.1044 -0.0993 -0.0176 0.0039
C5 -0.078 0.079 0.038 0.162 0.035 -0.053 -0.1078 0.0579 0.0455 0.0089
C6 -0.698 2.501 -1.242 0.109 0.116 -0.013 0.0249 -0.0431 0.0114 0.0012
C7 -2.613 3.812 -0.481 0.183 0.008 0.112 -0.0703 0.0437 -0.0030 0.0064
C8 -3.582 6.304 -1.909 -0.065 0.097 -0.047 0.0198 -0.0553 0.0574 0.0047
F9 -1.986 6.742 -3.802 -0.129 -0.058 -0.017 0.0162 0.0149 -0.0255 0.0013
H10 -1.640 -5.126 0.042 0.030 -0.077 -0.067 -0.0065 0.0070 -0.0044 0.0002
H11 0.502 -7.251 1.884 -0.024 -0.093 0.040 -0.0041 0.0357 -0.0180 0.0020
H12 4.754 -5.695 2.546 -0.081 0.139 -0.074 0.0122 -0.1348 0.0605 0.0121
H13 5.914 -3.839 0.031 -0.057 -0.003 -0.146 0.0008 -0.0078 0.0257 0.0019
H14 5.179 -2.563 3.146 0.079 -0.034 0.049 0.0011 -0.0059 -0.0057 0.0000
H15 -1.469 -0.551 1.610 0.021 -0.050 -0.039 0.0175 0.0118 -0.0187 -0.0003
H16 0.411 2.983 -2.814 -0.027 0.055 -0.059 0.0155 0.0090 -0.0161 -0.0005
H17 -3.913 3.002 0.958 0.107 -0.219 0.013 0.0122 0.0119 -0.0058 0.0007
H18 -3.483 7.776 -0.461 0.028 0.003 0.058 -0.0075 0.0057 -0.0101 0.0004
H19 -5.428 5.874 -2.629 -0.024 -0.188 0.053 -0.0118 0.0066 -0.0017 0.0005

Sum of the work: 0.0577 hartree. Energy above the relaxed shape: 0.0558 hartree

**O=C/N=C\C=C/C(=O)O**

atom x y z dx dy dz Fx Fy Fz work
O1 5.650 3.184 -0.833 -0.017 0.012 -0.020 -0.0050 -0.0035 -0.0052 -0.0001
C2 3.910 3.432 -2.313 -0.041 -0.046 -0.033 0.0225 0.0119 0.0175 0.0010
N3 2.483 1.466 -3.239 -0.001 -0.076 0.064 0.0428 0.0424 -0.0440 0.0030
C4 0.955 0.277 -1.966 0.033 0.031 0.027 -0.0560 -0.0579 0.0105 0.0017
C5 0.402 0.724 0.669 0.019 0.018 -0.016 -0.0155 -0.0034 0.0352 0.0005
C6 -1.285 -0.603 2.128 -0.003 -0.031 0.021 0.0148 0.0079 -0.0450 0.0006
C7 -2.928 -2.704 1.251 -0.041 -0.015 0.025 0.0155 -0.0069 -0.0251 0.0006
O8 -2.960 -3.616 -0.877 0.034 -0.061 0.000 -0.0057 0.0096 0.0280 0.0004
O9 -4.321 -3.582 3.185 -0.023 -0.005 0.036 -0.0054 -0.0064 -0.0093 0.0001
H10 3.528 5.336 -3.054 0.032 0.005 0.049 -0.0075 -0.0058 -0.0063 0.0003
H11 -0.082 -1.252 -2.961 -0.001 0.019 -0.038 0.0066 0.0089 0.0130 0.0002
H12 1.487 2.258 1.569 0.035 0.057 -0.015 -0.0078 -0.0102 -0.0030 0.0004
H13 -1.575 -0.111 4.010 -0.062 -0.038 -0.063 -0.0007 0.0093 0.0291 0.0011
H14 -5.284 -4.977 2.472 0.016 -0.037 0.007 0.0015 0.0039 0.0047 0.0000

Sum of the work: 0.0098 hartree. Energy above the relaxed shape: 0.0095 hartree

**C[C@H]1O[C@H]1CCO**

atom x y z dx dy dz Fx Fy Fz work
C1 -3.721 -1.982 0.630 0.000 0.000 0.000 -0.0108 -0.0047 -0.0087 0.0000
C2 -1.239 -2.765 -0.476 0.000 0.000 0.000 -0.0599 -0.0214 0.0039 0.0000
O3 -0.248 -1.227 -2.477 0.000 0.000 0.000 -0.0276 0.0199 -0.0236 0.0000
C4 0.789 -1.166 -0.084 -0.345 0.216 0.041 0.1671 -0.0836 -0.0163 0.0382
C5 1.417 1.027 1.349 0.000 0.000 0.000 -0.0218 0.0462 0.0228 0.0000
C6 2.702 3.063 -0.230 0.000 0.000 0.000 0.0005 -0.0010 -0.0018 0.0000
O7 1.094 3.999 -2.147 0.000 0.000 0.000 -0.0005 -0.0003 0.0004 0.0000
H8 -4.007 -2.909 2.447 0.000 0.000 0.000 0.0010 0.0001 -0.0001 0.0000
H9 -5.253 -2.547 -0.623 0.000 0.000 0.000 -0.0021 0.0008 0.0016 0.0000
H10 -3.823 0.051 0.891 0.000 0.000 0.000 0.0000 0.0003 0.0000 0.0000
H11 -1.065 -4.771 -0.874 0.000 0.000 0.000 0.0067 0.0023 0.0060 0.0000
H12 2.866 -2.464 -0.330 0.000 0.000 0.000 -0.0509 0.0339 0.0125 0.0000
H13 2.560 0.624 3.022 0.000 0.000 0.000 -0.0024 -0.0061 -0.0045 0.0000
H14 -0.403 1.743 1.983 0.000 0.000 0.000 0.0010 0.0145 0.0087 0.0000
H15 3.196 4.672 0.953 0.000 0.000 0.000 -0.0004 -0.0012 0.0004 0.0000
H16 4.456 2.315 -1.040 0.000 0.000 0.000 -0.0004 -0.0007 0.0000 0.0000
H17 0.334 2.559 -2.958 0.000 0.000 0.000 0.0003 0.0011 -0.0014 0.0000

Sum of the work: 0.0382 hartree. Energy above the relaxed shape: 0.0431 hartree